**Computed conformers (gas phase, atoms numbered as in the SMILES, hydrogens last, ±0.004 eV)**

CC(C)[C@H]1CCN(C2CC2)C(=O)C1:

conformer: shape | ΔE (eV)
- 1: C1-C2-C4-C5 -178°; C6-N7-C8-C9 65° | 0.000
- 2: C1-C2-C4-C5 -62°; C6-N7-C8-C9 65° | 0.013
- 3: C1-C2-C4-C5 176°; C6-N7-C8-C9 -66° | 0.025
- 4: C1-C2-C4-C5 178°; C6-N7-C8-C9 -56° | 0.047
- 5: C1-C2-C4-C5 59°; C6-N7-C8-C9 58° | 0.097

CC(C)[C@H]1CCN(CN)C(=O)C1:

- 1: C1-C2-C4-C5 -176°; C6-N7-C8-N9 -89°; N7-C8-N9-H27 58° | 0.000
- 2: C1-C2-C4-C5 72°; C6-N7-C8-N9 -91°; N7-C8-N9-H27 58° | 0.010
- 3: C1-C2-C4-C5 74°; C6-N7-C8-N9 109°; N7-C8-N9-H27 -57° | 0.019
- 4: C1-C2-C4-C5 72°; C6-N7-C8-N9 -80°; N7-C8-N9-H27 166° | 0.031
- 5: C1-C2-C4-C5 -177°; C6-N7-C8-N9 82°; N7-C8-N9-H27 -168° | 0.033

CC(C)[C@H]1CCN(Cc2ccccc2)C(=O)C1:

- 1: C1-C2-C4-C5 62°; C6-N7-C8-C9 -68°; N7-C8-C9-C10 111° | 0.000
- 2: C1-C2-C4-C5 61°; C6-N7-C8-C9 -67°; N7-C8-C9-C10 -66° | 0.000
- 3: C1-C2-C4-C5 63°; C6-N7-C8-C9 -67°; N7-C8-C9-C10 114° | 0.000
- 4: C1-C2-C4-C5 -177°; C6-N7-C8-C9 77°; N7-C8-C9-C10 67° | 0.001
- 5: C1-C2-C4-C5 173°; C6-N7-C8-C9 -67°; N7-C8-C9-C10 114° | 0.013

CC(C)[C@H]1CCN(Cl)C(=O)C1:

conformer: shape; ΔE (eV)
- 1: C1-C2-C4-C5 -178°; 0.000
- 2: C1-C2-C4-C5 173°; 0.011
- 3: C1-C2-C4-C5 54°; 0.017
- 4: C1-C2-C4-C5 152°; 0.093
- 5: C1-C2-C4-C5 -77°; 0.102

CC(C)[C@H]1CCN(O)C(=O)C1:

conformer: shape | ΔE (eV)
- 1: C1-C2-C4-C5 58°; C6-N7-O8-H24 -159°; hydrogen bond O8-H···O10 1.90 Å | 0.000
- 2: C1-C2-C4-C5 -62°; C6-N7-O8-H24 -159°; hydrogen bond O8-H···O10 1.90 Å | 0.010
- 3: C1-C2-C4-C5 54°; C6-N7-O8-H24 160°; hydrogen bond O8-H···O10 1.90 Å | 0.021
- 4: C1-C2-C4-C5 154°; C6-N7-O8-H24 162°; hydrogen bond O8-H···O10 1.89 Å | 0.091
- 5: C1-C2-C4-C5 180°; C6-N7-O8-H24 148°; hydrogen bond O8-H···O10 1.93 Å | 0.168

CC(C)[C@H]1CCN([N+](=O)[O-])C(=O)C1:

- 1: C1-C2-C4-C5 60°; C6-N7-N8-O9 -13° | 0.000
- 2: C1-C2-C4-C5 180°; C6-N7-N8-O9 14° | 0.115
- 3: C1-C2-C4-C5 59°; C6-N7-N8-O9 162° | 0.142
- 4: C1-C2-C4-C5 -73°; C6-N7-N8-O9 162° | 0.143